## Spiral of single atoms of Cl and Na, Na14Cl14, computed

Start (Å):
Na (-2.94, -0.19, 0.12); Cl (-2.15, -2.77, 0.05); Cl (0.34, -4.30, -0.02); Cl (2.90, -3.60, 0.08); Na (4.96, -1.66, -0.02); Na (5.53, 1.15, -0.00); Cl (4.64, 3.84, 0.03); Na (2.69, 5.92, 0.07); Na (0.07, 6.78, 0.09); Cl (-2.73, 6.58, -0.02); Cl (-5.16, 5.26, -0.03); Cl (-7.12, 3.23, 0.02); Na (-8.12, 0.65, 0.01); Cl (-8.21, -2.20, -0.04); Na (-7.21, -4.85, 0.04); Na (-5.55, -7.19, 0.07); Na (-3.10, -8.64, 0.02); Na (-0.38, -9.53, -0.08); Na (2.35, -9.53, -0.09); Cl (5.14, -8.63, -0.18); Cl (7.44, -7.02, 0.06); Cl (9.22, -5.09, -0.00); Cl (10.54, -2.31, 0.02); Cl (10.91, 0.33, -0.02); Na (10.69, 3.26, 0.01); Na (9.81, 5.96, 0.00); Cl (8.10, 8.29, -0.02); Na (6.14, 10.38, -0.02)

Relaxed: Na14Cl14
Energy released: 793 kcal/mol, ±2%

Relaxed positions (Å):
Na -2.07 2.16 2.42
Cl -3.09 0.77 0.46
Cl 2.43 -5.94 0.36
Cl 7.17 -7.16 -0.05
Na 8.44 -4.91 0.44
Na 5.03 -1.63 -0.65
Cl 3.90 0.76 -0.49
Na 1.79 1.56 0.71
Na -2.02 5.37 0.68
Cl -3.64 7.42 0.35
Cl -0.13 3.40 1.12
Cl -3.80 4.09 2.39
Na -5.40 6.05 1.68
Cl -6.54 4.81 -0.31
Na -4.75 2.90 0.08
Na -1.02 -0.96 -0.12
Na 1.68 -4.05 -1.09
Na 4.96 -5.77 0.36
Na 9.11 -8.74 -0.35
Cl 11.55 -9.54 -0.12
Cl 11.35 -7.25 0.08
Cl 11.06 -5.00 0.27
Cl 6.30 -3.48 0.63
Cl 3.33 -2.60 -2.41
Na 2.00 -0.41 -2.00
Na -1.27 2.14 -1.09
Cl -2.93 4.10 -1.57
Na -4.68 6.06 -1.63

Heated to 2200 K, 1.5 ps at each temperature: Na13Cl14 and Na